Conformers (computed, gas phase, atoms numbered as in the SMILES, hydrogens last, from a machine-learned potential, ±0.4 kJ/mol):

C/N=C(/Br)CC(=O)O:

{"conformer": "1", "shape": "N2-C3-C5-C6 -106°; C3-C5-C6-O7 -133°; C5-C6-O8-H14 180°", "delta_e_kj_per_mol": 0.00}
{"conformer": "2", "shape": "N2-C3-C5-C6 72°; C3-C5-C6-O7 -120°; C5-C6-O8-H14 -180°", "delta_e_kj_per_mol": 1.31}

C/N=C(\Br)CC(=O)O:

{"conformer": "1", "shape": "N2-C3-C5-C6 1°; C3-C5-C6-O7 178°; C5-C6-O8-H14 1°; hydrogen bond O8-H···N2 1.77 Å", "delta_e_kj_per_mol": 0.00}
{"conformer": "2", "shape": "N2-C3-C5-C6 -107°; C3-C5-C6-O7 16°; C5-C6-O8-H14 -177°", "delta_e_kj_per_mol": 2.29}
{"conformer": "3", "shape": "N2-C3-C5-C6 116°; C3-C5-C6-O7 144°; C5-C6-O8-H14 -179°", "delta_e_kj_per_mol": 3.41}
{"conformer": "4", "shape": "N2-C3-C5-C6 105°; C3-C5-C6-O7 -11°; C5-C6-O8-H14 -2°", "delta_e_kj_per_mol": 24.95}

C/N=C(/Br)CC(C)=O:

{"conformer": "1", "shape": "N2-C3-C5-C6 77°; C3-C5-C6-C7 72°", "delta_e_kj_per_mol": 0.00}
{"conformer": "2", "shape": "N2-C3-C5-C6 88°; C3-C5-C6-C7 154°", "delta_e_kj_per_mol": 2.10}
{"conformer": "3", "shape": "N2-C3-C5-C6 -112°; C3-C5-C6-C7 43°", "delta_e_kj_per_mol": 2.93}

C/N=C(\Br)CC(C)=O:

{"conformer": "1", "shape": "N2-C3-C5-C6 -112°; C3-C5-C6-C7 41°", "delta_e_kj_per_mol": 0.00}
{"conformer": "2", "shape": "N2-C3-C5-C6 104°; C3-C5-C6-C7 166°", "delta_e_kj_per_mol": 1.63}

C/N=C(\Br)CC1CC1:

{"conformer": "1", "shape": "N2-C3-C5-C6 111°; C3-C5-C6-C7 -79°", "delta_e_kj_per_mol": 0.00}
{"conformer": "2", "shape": "N2-C3-C5-C6 105°; C3-C5-C6-C7 160°", "delta_e_kj_per_mol": 2.04}
{"conformer": "3", "shape": "N2-C3-C5-C6 87°; C3-C5-C6-C7 22°", "delta_e_kj_per_mol": 7.54}

C/N=C(\Br)CCOC:

{"conformer": "1", "shape": "N2-C3-C5-C6 120°; C3-C5-C6-O7 -58°; C5-C6-O7-C8 176°", "delta_e_kj_per_mol": 0.00}
{"conformer": "2", "shape": "N2-C3-C5-C6 11°; C3-C5-C6-O7 73°; C5-C6-O7-C8 -169°", "delta_e_kj_per_mol": 1.50}
{"conformer": "3", "shape": "N2-C3-C5-C6 107°; C3-C5-C6-O7 178°; C5-C6-O7-C8 179°", "delta_e_kj_per_mol": 1.69}
{"conformer": "4", "shape": "N2-C3-C5-C6 110°; C3-C5-C6-O7 -51°; C5-C6-O7-C8 -66°", "delta_e_kj_per_mol": 1.94}
{"conformer": "5", "shape": "N2-C3-C5-C6 102°; C3-C5-C6-O7 177°; C5-C6-O7-C8 -82°", "delta_e_kj_per_mol": 5.86}